## Calculated reaction enthalpies from bond strengths (isolated molecules, 298.15 K, bond dissociation enthalpies in kJ/mol, ±1.8 kJ/mol)

NNC1CCC1 + O (water) -> NNC1CCC1O + [H][H] (hydrogen): ΔH 66.2 kJ/mol
  broken: C-H in NNC1CCC1 419.1, O-H in O (water) 496.4
  formed: C-O in NNC1CCC1O 413.9, H-H in [H][H] (hydrogen) 435.4